## Enthalpies of homolysis (computed, gas phase, 298.15 K, from a machine-learned potential, ±0.4 kcal/mol)

### CSC1C=C1[SiH3]

bond: radicals formed; enthalpy of homolysis (kcal/mol)
- C-S: [CH3] (methyl radical) + [SiH3]C1=CC1[S]; 69.9
- C-S: C[S] + [SiH3]C1=C[CH]1; 74.5
- C-Si: CSC1[C]=C1 + [SiH3]; 98.5
- C-H: [CH2]SC1C=C1[SiH3] + [H] (hydrogen atom); 93.6
- C-H: CS[C]1C=C1[SiH3] + [H] (hydrogen atom); 95.0
- C-H: CSC1[C]=C1[SiH3] + [H] (hydrogen atom); 104.8
- Si-H: CSC1C=C1[SiH2] + [H] (hydrogen atom); 89.8

### ClC1=CC1

- C-Cl: [Cl] (chlorine atom) + [C]1=CC1; 91.5
- C-H: ClC1=[C]C1 + [H] (hydrogen atom); 111.3
- C-H: ClC1=C[CH]1 + [H] (hydrogen atom); 99.8

### ClC1C=C1

- C-Cl: [Cl] (chlorine atom) + [CH]1C=C1; 88.3
- C-H: Cl[C]1C=C1 + [H] (hydrogen atom); 100.5
- C-H: ClC1[C]=C1 + [H] (hydrogen atom); 110.1

### ClCC1=CC1

- C-Cl: [Cl] (chlorine atom) + [CH2]C1=CC1; 67.1
- C-C: [CH2]Cl + [C]1=CC1; 98.4
- C-H: Cl[CH]C1=CC1 + [H] (hydrogen atom); 82.6
- C-H: ClCC1=[C]C1 + [H] (hydrogen atom); 109.6
- C-H: ClCC1=C[CH]1 + [H] (hydrogen atom); 99.7

### ClCC1=CC1CCl

- C-Cl: [Cl] (chlorine atom) + [CH2]C1=CC1CCl; 67.9
- C-C: [CH2]Cl + ClCC1[C]=C1; 98.6
- C-C: ClCC1=C[CH]1 + [CH2]Cl; 89.9
- C-Cl: [CH2]C1C=C1CCl + [Cl] (chlorine atom); 81.4
- C-H: Cl[CH]C1=CC1CCl + [H] (hydrogen atom); 83.4
- C-H: ClCC1=[C]C1CCl + [H] (hydrogen atom); 109.6
- C-H: ClC[C]1C=C1CCl + [H] (hydrogen atom); 98.4
- C-H: Cl[CH]C1C=C1CCl + [H] (hydrogen atom); 94.9

### FC(F)C1=CC1CCl

- C-F: [F] (fluorine atom) + F[CH]C1=CC1CCl; 101.8
- C-C: F[CH]F + ClCC1[C]=C1; 101.0
- C-C: FC(F)C1=C[CH]1 + [CH2]Cl; 90.3
- C-Cl: [CH2]C1C=C1C(F)F + [Cl] (chlorine atom); 81.1
- C-H: F[C](F)C1=CC1CCl + [H] (hydrogen atom); 88.7
- C-H: FC(F)C1=[C]C1CCl + [H] (hydrogen atom); 110.5
- C-H: FC(F)C1=C[C]1CCl + [H] (hydrogen atom); 99.3
- C-H: FC(F)C1=CC1[CH]Cl + [H] (hydrogen atom); 95.4

### FC(F)C1C=C1

- C-F: [F] (fluorine atom) + F[CH]C1C=C1; 119.1
- C-C: F[CH]F + [CH]1C=C1; 96.9
- C-H: F[C](F)C1C=C1 + [H] (hydrogen atom); 100.3
- C-H: FC(F)[C]1C=C1 + [H] (hydrogen atom); 101.5
- C-H: FC(F)C1[C]=C1 + [H] (hydrogen atom); 111.0

### FC1=CC1

- C-F: [F] (fluorine atom) + [C]1=CC1; 116.8
- C-H: FC1=[C]C1 + [H] (hydrogen atom); 113.2
- C-H: FC1=C[CH]1 + [H] (hydrogen atom); 93.5